Computed electron affinities of radicals (isolated molecules, 298.15 K, ±1.9 kJ/mol):

{"radical": "CCCC([NH])CCO", "anion": "CCCC([NH-])CCO", "electron_affinity_kj_per_mol": 149}
{"radical": "CCCC(N)CC[O]", "anion": "CCCC(N)CC[O-]", "electron_affinity_kj_per_mol": 207}